One bond to hydrogen stretched or pressed: computed positions (Å) and forces (eV/Å, ±0.009); atoms in the order of the SMILES, hydrogens last

molecule	bond	relaxed length (Å)	length (Å)	force on H, away from its neighbour (eV/Å)	energy above the relaxed shape (eV)
CC(C)CC(=O)O/N=C/S(C)(=O)=O	C3–H19	1.09	1.42	-4.49	1.00
CC(C)(C)/C=C/C=C\C(=O)O	O11–H25	0.97	1.06	-3.47	0.19

# CC(C)CC(=O)O/N=C/S(C)(=O)=O

C1: at (2.03, 2.27, 2.90); force (0.02, 0.01, -0.05)
C2: at (0.93, 1.35, 2.38); force (-0.07, 0.13, 0.38)
C3: at (0.95, 0.02, 3.12); force (-0.44, 0.58, 3.48)
C4: at (1.11, 1.14, 0.88); force (0.00, -0.11, 0.00)
C5: at (-0.06, 0.44, 0.24); force (0.05, 0.01, -0.05)
O6: at (-1.16, 0.34, 0.67); force (-0.05, -0.01, 0.03)
O7: at (0.35, -0.06, -0.99); force (0.01, 0.01, 0.01)
N8: at (-0.71, -0.67, -1.68); force (-0.02, 0.01, 0.03)
C9: at (-0.30, -1.11, -2.79); force (0.02, -0.01, -0.02)
S10: at (-1.47, -1.91, -3.85); force (-0.02, 0.01, -0.04)
C11: at (-2.97, -1.87, -2.94); force (0.00, -0.01, 0.02)
O12: at (-1.03, -3.27, -3.98); force (0.01, -0.01, 0.01)
O13: at (-1.60, -1.08, -5.01); force (0.00, 0.00, 0.01)
H14: at (3.01, 1.83, 2.73); force (-0.01, 0.00, 0.01)
H15: at (2.01, 3.24, 2.40); force (0.00, 0.00, -0.01)
H16: at (1.91, 2.44, 3.97); force (-0.01, -0.01, 0.01)
H17: at (-0.04, 1.82, 2.54); force (0.02, -0.02, -0.01)
H18: at (0.16, -0.64, 2.77); force (-0.09, 0.03, 0.29)
H19: at (0.77, 0.22, 4.51); force (0.58, -0.66, -4.40)
H20: at (1.91, -0.49, 2.97); force (-0.02, 0.05, 0.30)
H21: at (1.21, 2.10, 0.36); force (0.01, 0.00, 0.03)
H22: at (2.02, 0.58, 0.66); force (0.01, -0.01, -0.02)
H23: at (0.72, -1.03, -3.17); force (0.00, 0.00, 0.00)
H24: at (-3.69, -2.36, -3.58); force (0.01, 0.01, 0.00)
H25: at (-2.84, -2.42, -2.01); force (0.00, 0.01, -0.01)
H26: at (-3.25, -0.84, -2.75); force (0.00, 0.00, 0.00)

# CC(C)(C)/C=C/C=C\C(=O)O

C1: at (-1.06, 1.18, -1.42); force (0.00, -0.04, 0.01)
C2: at (0.27, 1.52, -0.77); force (0.00, 0.02, 0.01)
C3: at (1.35, 1.68, -1.85); force (0.01, -0.02, 0.01)
C4: at (0.14, 2.85, -0.01); force (0.02, -0.02, 0.02)
C5: at (0.73, 0.47, 0.19); force (-0.02, -0.02, -0.02)
C6: at (0.10, -0.68, 0.49); force (0.01, 0.00, 0.02)
C7: at (0.67, -1.61, 1.45); force (-0.03, -0.01, -0.02)
C8: at (0.16, -2.79, 1.85); force (0.02, 0.01, 0.01)
C9: at (-1.11, -3.36, 1.37); force (-0.18, -0.16, -0.01)
O10: at (-1.88, -2.88, 0.57); force (-0.01, 0.07, -0.05)
O11: at (-1.34, -4.55, 1.96); force (-2.84, -1.13, -1.17)
H12: at (-0.99, 0.24, -1.99); force (0.00, 0.01, 0.01)
H13: at (-1.85, 1.07, -0.68); force (0.01, 0.00, -0.01)
H14: at (-1.35, 1.97, -2.12); force (-0.01, 0.02, -0.01)
H15: at (1.07, 2.48, -2.55); force (-0.01, 0.01, -0.01)
H16: at (2.31, 1.93, -1.41); force (0.00, 0.00, 0.00)
H17: at (1.47, 0.76, -2.42); force (-0.01, 0.01, 0.00)
H18: at (1.08, 3.12, 0.47); force (-0.01, 0.00, -0.01)
H19: at (-0.62, 2.77, 0.77); force (0.00, 0.00, -0.01)
H20: at (-0.14, 3.65, -0.69); force (-0.01, 0.01, -0.01)
H21: at (1.68, 0.68, 0.68); force (0.01, 0.00, 0.01)
H22: at (-0.84, -0.94, 0.04); force (0.00, 0.00, 0.00)
H23: at (1.62, -1.31, 1.88); force (0.01, 0.00, 0.01)
H24: at (0.70, -3.38, 2.57); force (0.01, 0.00, 0.00)
H25: at (-2.27, -4.89, 1.57); force (3.01, 1.23, 1.22)